**Calculated enthalpies of homolysis (isolated molecules, 298.15 K, some bonds left out, from a machine-learned potential, ±0.02 eV)**

**CC1NC(NCO)C(NC(=O)c2ccccc2S(C)(=O)=O)CO1**

| bond | radicals formed | enthalpy of homolysis (eV) |
| --- | --- | --- |
| C-H | CC1NC(NCO)C(NC(=O)c2ccc[c]c2S(C)(=O)=O)CO1 + [H] | 5.004 |
| C-H | CC1NC(NCO)C(NC(=O)c2cc[c]cc2S(C)(=O)=O)CO1 + [H] | 4.939 |
| C-H | CC1NC(NCO)C(NC(=O)c2c[c]ccc2S(C)(=O)=O)CO1 + [H] | 4.927 |
| C-H | CC1NC(NCO)C(NC(=O)c2[c]cccc2S(C)(=O)=O)CO1 + [H] | 4.925 |
| O-H | CC1NC(NC[O])C(NC(=O)c2ccccc2S(C)(=O)=O)CO1 + [H] | 4.721 |
| N-H | CC1NC(NCO)C([N]C(=O)c2ccccc2S(C)(=O)=O)CO1 + [H] | 4.689 |
| C-H | [CH2]S(=O)(=O)c1ccccc1C(=O)NC1COC(C)NC1NCO + [H] | 4.541 |
| C-H | [CH2]C1NC(NCO)C(NC(=O)c2ccccc2S(C)(=O)=O)CO1 + [H] | 4.506 |
| C-C | CC1NC(NCO)C(N[C]=O)CO1 + CS(=O)(=O)c1[c]cccc1 | 4.445 |
| C-N | CC1NC(NCO)C([NH])CO1 + CS(=O)(=O)c1ccccc1[C]=O | 4.405 |
| N-H | CC1[N]C(NCO)C(NC(=O)c2ccccc2S(C)(=O)=O)CO1 + [H] | 4.393 |
| N-H | CC1NC([N]CO)C(NC(=O)c2ccccc2S(C)(=O)=O)CO1 + [H] | 4.332 |
| C-H | CC1NC(NCO)[C](NC(=O)c2ccccc2S(C)(=O)=O)CO1 + [H] | 4.237 |
| C-O | [CH2]NC1NC(C)OCC1NC(=O)c1ccccc1S(C)(=O)=O + [OH] | 4.215 |
| C-H | CC1NC(NCO)C(NC(=O)c2ccccc2S(C)(=O)=O)[CH]O1 + [H] | 4.211 |
| C-H | C[C]1NC(NCO)C(NC(=O)c2ccccc2S(C)(=O)=O)CO1 + [H] | 4.187 |
| C-H | CC1NC(N[CH]O)C(NC(=O)c2ccccc2S(C)(=O)=O)CO1 + [H] | 4.185 |
| C-H | CC1N[C](NCO)C(NC(=O)c2ccccc2S(C)(=O)=O)CO1 + [H] | 4.167 |
| C-N | CC1NC([NH])C(NC(=O)c2ccccc2S(C)(=O)=O)CO1 + [CH2]O | 3.945 |
| C-C | [CH3] + CS(=O)(=O)c1ccccc1C(=O)NC1CO[CH]NC1NCO | 3.765 |
| C-N | CC1N[CH]C(NC(=O)c2ccccc2S(C)(=O)=O)CO1 + [NH]CO | 3.649 |
| C-S | CC1NC(NCO)C(NC(=O)c2[c]cccc2)CO1 + C[S](=O)=O | 3.472 |
| C-S | CC1NC(NCO)C(NC(=O)c2ccccc2[S](=O)=O)CO1 + [CH3] | 3.256 |

**c1csc([SiH2]OCC2CO2)c1**

| bond | radicals formed | enthalpy of homolysis (eV) |
| --- | --- | --- |
| C-H | [c]1ccc([SiH2]OCC2CO2)s1 + [H] | 5.084 |
| O-Si | [SiH2]c1cccs1 + [O]CC1CO1 | 5.023 |
| C-H | [c]1csc([SiH2]OCC2CO2)c1 + [H] | 5.001 |
| C-H | [c]1ccsc1[SiH2]OCC1CO1 + [H] | 4.993 |
| C-Si | [c]1cccs1 + [SiH2]OCC1CO1 | 4.867 |
| C-H | c1csc([SiH2]OC[C]2CO2)c1 + [H] | 4.531 |
| C-H | [CH]1OC1CO[SiH2]c1cccs1 + [H] | 4.518 |
| C-H | [CH](O[SiH2]c1cccs1)C1CO1 + [H] | 4.140 |
| C-O | [O][SiH2]c1cccs1 + [CH2]C1CO1 | 4.123 |
| Si-H | c1csc([SiH]OCC2CO2)c1 + [H] | 4.109 |
| C-C | [CH2]O[SiH2]c1cccs1 + [CH]1CO1 | 4.096 |

**CC(=O)c1nccc(C(C)C)n1**

| bond | radicals formed | enthalpy of homolysis (eV) |
| --- | --- | --- |
| C-H | CC(=O)c1nc[c]c(C(C)C)n1 + [H] | 4.953 |
| C-H | CC(=O)c1n[c]cc(C(C)C)n1 + [H] | 4.628 |
| C-H | [CH2]C(C)c1ccnc(C(C)=O)n1 + [H] | 4.444 |
| C-C | CC(=O)c1n[c]ccn1 + C[CH]C | 4.277 |
| C-H | [CH2]C(=O)c1nccc(C(C)C)n1 + [H] | 4.140 |
| C-C | C[C]=O + CC(C)c1ccn[c]n1 | 3.945 |
| C-H | C[C](C)c1ccnc(C(C)=O)n1 + [H] | 3.761 |
| C-C | [CH3] + CC(C)c1ccnc([C]=O)n1 | 3.747 |
| C-C | C[CH]c1ccnc(C(C)=O)n1 + [CH3] | 3.369 |

**CCC1CCCC(F)C1**

| bond | radicals formed | enthalpy of homolysis (eV) |
| --- | --- | --- |
| C-F | CCC1C[CH]CCC1 + [F] | 5.006 |
| C-H | [CH2]CC1CCCC(F)C1 + [H] | 4.380 |
| C-H | CCC1[CH]C(F)CCC1 + [H] | 4.353 |
| C-H | CCC1CC[CH]C(F)C1 + [H] | 4.346 |
| C-H | CCC1[CH]CCC(F)C1 + [H] | 4.314 |
| C-H | CCC1C[CH]CC(F)C1 + [H] | 4.290 |
| C-H | C[CH]C1CCCC(F)C1 + [H] | 4.285 |
| C-H | CCC1CCC[C](F)C1 + [H] | 4.256 |
| C-H | CC[C]1CCCC(F)C1 + [H] | 4.218 |
| C-C | [CH3] + [CH2]C1CCCC(F)C1 | 3.874 |
| C-C | [CH2]C + FC1C[CH]CCC1 | 3.802 |

**C=Cc1ccc2cc(OC(C)=O)oc2c1**

| bond | radicals formed | enthalpy of homolysis (eV) |
| --- | --- | --- |
| C-H | C=Cc1ccc2[c]c(OC(C)=O)oc2c1 + [H] | 5.251 |
| C-C | [CH]=C + CC(=O)Oc1cc2cc[c]cc2o1 | 5.046 |
| C-H | C=Cc1[c]c2oc(OC(C)=O)cc2cc1 + [H] | 4.977 |
| C-H | C=Cc1c[c]c2cc(OC(C)=O)oc2c1 + [H] | 4.924 |
| C-H | C=Cc1[c]cc2cc(OC(C)=O)oc2c1 + [H] | 4.882 |
| C-H | [CH]=Cc1ccc2cc(OC(C)=O)oc2c1 + [H] | 4.811 |
| C-O | C=Cc1ccc2c[c]oc2c1 + CC([O])=O | 4.634 |
| C-H | C=[C]c1ccc2cc(OC(C)=O)oc2c1 + [H] | 4.459 |
| C-H | [CH2]C(=O)Oc1cc2ccc(C=C)cc2o1 + [H] | 4.249 |
| C-C | C=Cc1ccc2cc(O[C]=O)oc2c1 + [CH3] | 4.150 |
| C-O | C=Cc1ccc2cc([O])oc2c1 + C[C]=O | 2.342 |

**C=CCOC(=O)C(N)C1CC1**

| bond | radicals formed | enthalpy of homolysis (eV) |
| --- | --- | --- |
| C-H | [CH]=CCOC(=O)C(N)C1CC1 + [H] | 4.826 |
| C-H | C=[C]COC(=O)C(N)C1CC1 + [H] | 4.768 |
| C-H | C=CCOC(=O)C(N)C1[CH]C1 + [H] | 4.721 |
| C-H | C=CCOC(=O)C(N)[C]1CC1 + [H] | 4.680 |
| N-H | C=CCOC(=O)C([NH])C1CC1 + [H] | 4.383 |
| C-O | C=CC[O] + NC([C]=O)C1CC1 | 4.328 |
| C-C | [CH]=C + [CH2]OC(=O)C(N)C1CC1 | 4.316 |
| C-C | C=CCO[C]=O + N[CH]C1CC1 | 3.700 |
| C-H | C=C[CH]OC(=O)C(N)C1CC1 + [H] | 3.618 |
| C-C | C=CCOC(=O)[CH]N + [CH]1CC1 | 3.455 |
| C-H | C=CCOC(=O)[C](N)C1CC1 + [H] | 3.403 |
| C-N | C=CCOC(=O)[CH]C1CC1 + [NH2] | 3.341 |

**C=CN(C)CNC(C)=O**

| bond | radicals formed | enthalpy of homolysis (eV) |
| --- | --- | --- |
| C-H | [CH]=CN(C)CNC(C)=O + [H] | 4.872 |
| N-H | C=CN(C)C[N]C(C)=O + [H] | 4.707 |
| C-H | C=[C]N(C)CNC(C)=O + [H] | 4.649 |
| C-H | [CH2]C(=O)NCN(C)C=C + [H] | 4.267 |
| C-N | C=CN(C)C[NH] + C[C]=O | 4.239 |
| C-N | [CH]=C + C[N]CNC(C)=O | 4.223 |
| C-H | C=CN(C)[CH]NC(C)=O + [H] | 4.057 |
| C-H | [CH2]N(C=C)CNC(C)=O + [H] | 4.031 |
| C-N | [CH2]N(C)C=C + CC([NH])=O | 3.874 |
| C-C | C=CN(C)CN[C]=O + [CH3] | 3.823 |
| C-N | C=C[N]CNC(C)=O + [CH3] | 3.118 |
| C-N | C=C[N]C + [CH2]NC(C)=O | 2.903 |

**COc1ccc(CC(=O)Oc2ccccc2)cc1**

| bond | radicals formed | enthalpy of homolysis (eV) |
| --- | --- | --- |
| C-H | COc1ccc(CC(=O)Oc2[c]cccc2)cc1 + [H] | 4.945 |
| C-H | COc1ccc(CC(=O)Oc2cc[c]cc2)cc1 + [H] | 4.914 |
| C-H | COc1ccc(CC(=O)Oc2c[c]ccc2)cc1 + [H] | 4.895 |
| C-H | COc1c[c]c(CC(=O)Oc2ccccc2)cc1 + [H] | 4.893 |
| C-H | COc1[c]cc(CC(=O)Oc2ccccc2)cc1 + [H] | 4.883 |
| C-O | C[O] + O=C(Cc1cc[c]cc1)Oc1ccccc1 | 4.420 |
| C-O | COc1ccc(CC([O])=O)cc1 + [c]1ccccc1 | 4.345 |
| C-C | COc1cc[c]cc1 + [CH2]C(=O)Oc1ccccc1 | 4.320 |
| C-H | [CH2]Oc1ccc(CC(=O)Oc2ccccc2)cc1 + [H] | 4.235 |
| C-H | COc1ccc([CH]C(=O)Oc2ccccc2)cc1 + [H] | 3.584 |
| C-O | COc1ccc(C[C]=O)cc1 + [O]c1ccccc1 | 3.314 |
| C-O | [CH3] + [O]c1ccc(CC(=O)Oc2ccccc2)cc1 | 2.806 |